Distorted molecules: calculated positions (Å), relaxed positions (Å), forces (meV/Å, ±9) and work on the way back, half of force times distance (meV); atoms in the order of the SMILES, hydrogens last

## N[C@H]1COC(=O)[C@H]1C(F)(F)F

{"atoms": ["N", "C", "C", "O", "C", "O", "C", "C", "F", "F", "F", "H", "H", "H", "H", "H", "H"],
 "positions": [[-0.914, -1.291, 0.587], [0.355, -0.918, 0.112], [0.276, -1.289, -1.442], [-0.126, -0.031, -2.068], [-0.027, 1.039, -1.365], [-0.247, 2.129, -1.305], [0.753, 0.655, 0.042], [0.212, 1.292, 1.193], [0.368, 0.6, 2.574], [0.374, 2.545, 1.283], [-1.328, 1.39, 1.232], [-1.97, -0.881, 0.134], [-1.164, -1.204, 1.343], [1.195, -1.619, 0.631], [1.479, -1.38, -1.649], [-0.31, -2.159, -1.731], [1.674, 0.673, -0.001]],
 "relaxed_positions": [[-1.039, -1.379, 0.599], [0.256, -0.946, 0.114], [0.367, -1.225, -1.382], [-0.162, -0.058, -2.037], [-0.076, 1.02, -1.223], [-0.43, 2.112, -1.542], [0.53, 0.569, 0.101], [0.036, 1.358, 1.287], [0.396, 0.742, 2.428], [0.556, 2.58, 1.316], [-1.292, 1.478, 1.311], [-1.792, -0.903, 0.116], [-1.144, -1.175, 1.584], [1.024, -1.478, 0.669], [1.401, -1.363, -1.699], [-0.235, -2.076, -1.682], [1.607, 0.741, 0.039]],
 "forces": [[-326.0, -1478.0, -18016.0], [912.0, -1323.0, -911.0], [5282.0, 2119.0, 1772.0], [-1545.0, -1358.0, -2730.0], [4687.0, -6566.0, 6464.0], [-3535.0, 8699.0, -3670.0], [-9167.0, -5912.0, -476.0], [-6201.0, 144.0, 4404.0], [487.0, 1827.0, -3974.0], [2435.0, 1556.0, 829.0], [2710.0, -1631.0, -643.0], [4618.0, -1132.0, 542.0], [-4319.0, 2118.0, 18557.0], [-2012.0, 1824.0, -1101.0], [-3029.0, -262.0, -440.0], [-119.0, 582.0, -19.0], [9122.0, 793.0, -588.0]],
 "work": [[-23.0], [-28.0], [361.0], [4.0], [406.0], [684.0], [1262.0], [757.0], [427.0], [262.0], [-48.0], [419.0], [2224.0], [280.0], [127.0], [19.0], [-290.0]]}

Sum of the work: 6844 meV. Energy above the relaxed shape: 7244 meV

## O=C[C@H](F)/C=C/c1ccncc1

{"atoms": ["O", "C", "C", "F", "C", "C", "C", "C", "C", "N", "C", "C", "H", "H", "H", "H", "H", "H", "H", "H"],
 "positions": [[-0.72, 3.372, -2.543], [0.234, 2.643, -2.614], [1.066, 2.274, -1.397], [2.24, 1.698, -1.839], [0.483, 1.256, -0.599], [0.713, 0.103, -0.229], [-0.009, -0.858, 0.611], [0.631, -2.025, 1.022], [-0.049, -2.932, 1.826], [-1.306, -2.762, 2.237], [-1.92, -1.644, 1.832], [-1.328, -0.678, 1.033], [0.562, 2.174, -3.557], [1.318, 3.19, -0.859], [-0.645, 1.731, -0.163], [1.671, -0.224, -0.613], [1.651, -2.226, 0.723], [0.439, -3.841, 2.154], [-2.942, -1.52, 2.163], [-1.9, 0.19, 0.738]],
 "relaxed_positions": [[-0.72, 3.372, -2.543], [0.234, 2.643, -2.614], [1.066, 2.274, -1.397], [2.24, 1.698, -1.839], [0.295, 1.335, -0.526], [0.713, 0.103, -0.229], [-0.009, -0.858, 0.611], [0.631, -2.025, 1.022], [-0.049, -2.932, 1.826], [-1.306, -2.762, 2.237], [-1.92, -1.644, 1.832], [-1.328, -0.678, 1.033], [0.562, 2.174, -3.557], [1.318, 3.19, -0.859], [-0.645, 1.731, -0.163], [1.671, -0.224, -0.613], [1.651, -2.226, 0.723], [0.439, -3.841, 2.154], [-2.942, -1.52, 2.163], [-1.9, 0.19, 0.738]],
 "forces": [[101.0, -27.0, -18.0], [-326.0, -34.0, 2.0], [1762.0, 188.0, -973.0], [1121.0, 417.0, -879.0], [-8786.0, 7483.0, 1793.0], [3198.0, -6320.0, 948.0], [-299.0, 174.0, 89.0], [52.0, 51.0, -50.0], [-7.0, 5.0, 2.0], [-29.0, 42.0, -18.0], [35.0, -53.0, 18.0], [50.0, 44.0, -61.0], [42.0, 9.0, 22.0], [-148.0, -98.0, 134.0], [2972.0, -1163.0, -1188.0], [258.0, -764.0, 181.0], [-12.0, 9.0, 1.0], [4.0, 10.0, -5.0], [-14.0, 3.0, 5.0], [26.0, 24.0, -5.0]],
 "work": [[0.0], [0.0], [0.0], [0.0], [1187.0], [0.0], [0.0], [0.0], [0.0], [0.0], [0.0], [0.0], [0.0], [0.0], [0.0], [0.0], [0.0], [0.0], [0.0], [0.0]]}

Sum of the work: 1187 meV. Energy above the relaxed shape: 1313 meV

## CN(CC=O)C(=O)CCF

{"atoms": ["C", "N", "C", "C", "O", "C", "O", "C", "C", "F", "H", "H", "H", "H", "H", "H", "H", "H", "H", "H"],
 "positions": [[0.124, -0.423, -1.384], [0.526, -0.219, -0.199], [1.793, -0.81, 0.257], [1.517, -2.33, 0.438], [0.649, -2.902, 0.269], [-0.321, 0.169, 0.907], [0.16, 0.03, 1.937], [-1.541, 0.954, 0.425], [-1.647, 2.249, 0.37], [-0.83, 2.748, -0.647], [-0.452, 0.595, -1.781], [-0.333, -1.22, -1.585], [0.994, -0.239, -2.292], [1.996, -0.434, 1.239], [2.515, -0.894, -0.426], [2.876, -2.795, 0.704], [-2.315, 0.338, 1.478], [-2.007, 0.222, -0.363], [-2.459, 2.643, 0.256], [-1.162, 2.722, 1.354]],
 "relaxed_positions": [[0.153, -0.348, -1.564], [0.569, -0.229, -0.177], [1.796, -0.877, 0.202], [1.653, -2.375, 0.343], [0.622, -2.971, 0.161], [-0.24, 0.188, 0.836], [0.13, 0.18, 2.001], [-1.617, 0.72, 0.493], [-1.613, 2.23, 0.418], [-0.883, 2.645, -0.692], [-0.462, 0.498, -1.848], [-0.377, -1.283, -1.749], [1.044, -0.326, -2.188], [2.128, -0.481, 1.162], [2.576, -0.672, -0.535], [2.578, -2.906, 0.629], [-2.258, 0.428, 1.324], [-2.03, 0.302, -0.421], [-2.623, 2.619, 0.305], [-1.145, 2.66, 1.301]],
 "forces": [[1909.0, 9085.0, -10136.0], [3126.0, 1434.0, 8546.0], [-5184.0, -1679.0, 2231.0], [18141.0, 9431.0, 3259.0], [-14580.0, -9853.0, -2551.0], [1093.0, 1850.0, -7824.0], [670.0, -323.0, 6785.0], [-3281.0, -15093.0, 3262.0], [9987.0, 5882.0, 3611.0], [288.0, 242.0, -759.0], [623.0, -2773.0, 771.0], [-3850.0, -6400.0, -1890.0], [-1678.0, -955.0, 2553.0], [808.0, 269.0, 109.0], [2913.0, 837.0, -2770.0], [-2855.0, 310.0, -329.0], [1581.0, 2470.0, -2672.0], [675.0, 2152.0, 837.0], [-9264.0, 3954.0, -1293.0], [-1122.0, -840.0, -1743.0]],
 "work": [[1281.0], [154.0], [-13.0], [867.0], [675.0], [340.0], [183.0], [2001.0], [201.0], [-3.0], [106.0], [441.0], [132.0], [43.0], [333.0], [421.0], [362.0], [54.0], [681.0], [63.0]]}

Sum of the work: 8319 meV. Energy above the relaxed shape: 8431 meV

## N#CCC=C=CCC(F)(F)F

{"atoms": ["N", "C", "C", "C", "C", "C", "C", "C", "F", "F", "F", "H", "H", "H", "H", "H", "H"],
 "positions": [[-2.998, -2.826, 1.409], [-2.754, -1.926, 0.803], [-2.549, -0.811, -0.122], [-1.196, -1.108, -1.047], [-0.23, -0.202, -1.058], [0.788, 0.61, -1.073], [1.986, 0.352, 0.016], [2.083, 1.489, 0.936], [1.023, 1.613, 1.759], [2.102, 2.713, 0.338], [3.233, 1.429, 1.703], [-2.402, 0.205, 0.458], [-3.36, -0.734, -0.714], [-1.221, -1.918, -1.591], [0.768, 1.388, -1.607], [1.833, -0.395, 0.556], [2.91, 0.238, -0.468]],
 "relaxed_positions": [[-2.948, -2.875, 1.393], [-2.752, -1.963, 0.711], [-2.487, -0.824, -0.173], [-1.254, -1.057, -1.013], [-0.231, -0.245, -0.998], [0.794, 0.565, -0.965], [1.941, 0.388, -0.011], [2.059, 1.551, 0.942], [0.978, 1.677, 1.715], [2.218, 2.71, 0.288], [3.114, 1.402, 1.751], [-2.367, 0.073, 0.432], [-3.36, -0.684, -0.812], [-1.241, -1.936, -1.645], [0.832, 1.405, -1.648], [1.818, -0.514, 0.584], [2.886, 0.326, -0.55]],
 "forces": [[-1108.0, -4683.0, 3327.0], [1042.0, 4824.0, -3436.0], [5179.0, 1026.0, 1943.0], [-1485.0, 5806.0, 4323.0], [-916.0, -1463.0, -200.0], [1532.0, -6300.0, 6117.0], [-1266.0, 6580.0, -5817.0], [433.0, 2870.0, 1396.0], [508.0, -897.0, 101.0], [562.0, -864.0, -310.0], [-1467.0, -175.0, -772.0], [-199.0, -2136.0, -1142.0], [-2650.0, 314.0, -2117.0], [-5.0, -4079.0, -2802.0], [384.0, 5931.0, -4080.0], [-1717.0, -6747.0, 4291.0], [1176.0, -5.0, -819.0]],
 "work": [[60.0], [70.0], [104.0], [265.0], [26.0], [477.0], [225.0], [88.0], [-42.0], [42.0], [71.0], [152.0], [112.0], [112.0], [146.0], [474.0], [19.0]]}

Sum of the work: 2402 meV. Energy above the relaxed shape: 2291 meV

## O=C(/C=C(\O)B(O)O)Cc1ccco1

{"atoms": ["O", "C", "C", "C", "O", "B", "O", "O", "C", "C", "C", "C", "C", "O", "H", "H", "H", "H", "H", "H", "H", "H", "H"],
 "positions": [[2.178, 1.474, 0.594], [1.369, 0.628, 0.652], [0.745, 0.121, -0.592], [1.144, 0.593, -1.825], [2.017, 1.66, -1.848], [0.606, 0.118, -3.205], [0.943, 0.681, -4.337], [-0.29, -0.901, -3.261], [0.896, -0.138, 1.9], [-0.463, -0.359, 2.05], [-1.198, -1.484, 2.1], [-2.655, -1.098, 2.221], [-2.496, 0.278, 2.131], [-1.266, 0.734, 1.995], [0.187, -0.745, -0.546], [2.265, 1.933, -1.014], [1.573, 1.453, -4.149], [-0.615, -1.103, -4.055], [1.524, -1.023, 1.989], [1.308, 0.579, 2.761], [-0.767, -2.551, 2.141], [-3.436, -1.766, 2.267], [-3.423, 0.997, 2.186]],
 "relaxed_positions": [[2.175, 1.508, 0.63], [1.361, 0.581, 0.623], [0.787, 0.074, -0.608], [1.126, 0.606, -1.81], [1.994, 1.623, -1.931], [0.558, 0.116, -3.198], [0.952, 0.734, -4.337], [-0.316, -0.92, -3.225], [0.972, -0.077, 1.936], [-0.479, -0.362, 2.048], [-1.21, -1.503, 2.113], [-2.584, -1.1, 2.172], [-2.577, 0.254, 2.134], [-1.303, 0.724, 2.058], [0.072, -0.734, -0.579], [2.288, 1.85, -1.016], [1.571, 1.445, -4.146], [-0.596, -1.131, -4.118], [1.514, -1.021, 2.008], [1.315, 0.574, 2.738], [-0.82, -2.505, 2.119], [-3.452, -1.731, 2.235], [-3.351, 0.997, 2.158]],
 "forces": [[2986.0, 3148.0, 1497.0], [-3786.0, -3891.0, -1573.0], [1658.0, 1307.0, -1184.0], [548.0, 1063.0, 2628.0], [-1550.0, -1534.0, -4952.0], [-1084.0, -1347.0, 801.0], [2371.0, 3139.0, -1194.0], [1795.0, 876.0, 5457.0], [5391.0, 3292.0, 2067.0], [-2432.0, -1227.0, -627.0], [-1180.0, -2540.0, 759.0], [5698.0, 2453.0, -805.0], [-5765.0, -171.0, 416.0], [182.0, 362.0, 452.0], [-1400.0, -1428.0, 19.0], [701.0, 556.0, 3277.0], [-1276.0, -1619.0, -573.0], [-1758.0, -1054.0, -4799.0], [-296.0, -200.0, -112.0], [-853.0, -1467.0, -1377.0], [-774.0, 2020.0, -114.0], [-1712.0, -730.0, 187.0], [2538.0, -1009.0, -249.0]],
 "work": [[76.0], [129.0], [14.0], [22.0], [252.0], [30.0], [94.0], [67.0], [342.0], [22.0], [36.0], [220.0], [236.0], [9.0], [72.0], [-18.0], [7.0], [149.0], [0.0], [17.0], [68.0], [-2.0], [95.0]]}

Sum of the work: 1936 meV. Energy above the relaxed shape: 1945 meV